## Geometry and vibrations (calculated, isolated molecules, Å, at the energy minimum)

### C(=N/[C@@H]1C[C@@]23CCCO[C@@H]2CC[C@@H]3CN1)/C1CCCC1, C17H28N2O

Vibrational wavenumbers, cm⁻¹: 12, 24, 40, 66, 78, 109, 142, 169, 188, 207, 214, 248, 277, 303, 345, 362, 376, 399, 423, 451, 455, 478, 496, 519, 555, 575, 604, 612, 627, 677, 688, 712, 777, 794, 827, 846, 858, 866, 892, 894, 898, 913, 917, 933, 941, 965, 971, 978, 985, 992, 1000, 1013, 1039, 1045, 1056, 1070, 1077, 1089, 1099, 1103, 1124, 1135, 1158, 1164, 1178, 1201, 1206, 1209, 1217, 1231, 1234, 1249, 1256, 1265, 1281, 1283, 1297, 1300, 1312, 1315, 1319, 1330, 1331, 1336, 1340, 1350, 1360, 1363, 1369, 1375, 1383, 1388, 1406, 1410, 1417, 1421, 1432, 1476, 1489, 1492, 1493, 1494, 1496, 1498, 1501, 1514, 1518, 1523, 1524, 1696, 2983, 2990, 2996, 3019, 3026, 3036, 3038, 3042, 3045, 3046, 3047, 3051, 3056, 3062, 3070, 3074, 3075, 3086, 3092, 3095, 3095, 3098, 3101, 3106, 3120, 3121, 3132, 3530
Zero-point energy: 274.7 kcal/mol
Entropy at 298.15 K (vibrations below 60 cm^-1 counted as 60): 562.5 J/(mol K)
Rotational constants (GHz): 0.863, 0.161, 0.147

48
C17H28N2O
C 0.538 -0.990 -1.847
C -1.283 1.347 5.431
H 0.251 -2.943 -2.689
C -2.412 1.899 4.551
H 0.939 1.918 2.321
H -1.081 3.041 3.290
H -0.229 -0.427 4.648
C 3.009 -0.523 -1.832
H 3.147 -0.999 -0.859
H 3.182 -1.055 -3.906
H -0.203 0.667 -4.076
H -0.730 1.439 -1.508
C 3.190 -1.553 -2.929
C 0.863 -2.063 -2.895
H -0.765 -1.101 1.348
H -0.030 -2.193 -4.881
C -0.310 0.641 4.457
N -1.607 -0.010 -0.178
H -0.775 2.168 5.936
H -1.538 -0.413 -4.429
H -2.883 2.786 4.972
C -0.607 -0.324 -3.870
N 0.486 0.544 0.928
C -0.824 -0.532 -2.372
H -2.370 0.893 -1.884
H -1.505 0.084 2.738
C -1.397 0.568 -1.511
H -1.653 0.676 6.204
C -1.723 2.159 3.216
H 1.548 0.622 -2.888
C -0.854 0.906 3.036
H -0.252 -2.428 -0.478
H 0.695 1.056 4.551
H 3.778 0.245 -1.930
H -1.500 -1.388 -2.254
H 1.479 0.835 -1.141
H 1.266 -1.025 -4.775
H -2.414 2.318 2.388
C 1.621 0.101 -1.930
H -3.188 1.144 4.415
H 1.285 -1.759 0.056
H -2.052 0.665 0.430
C 0.340 -1.510 -0.425
H 4.135 -2.084 -2.833
O 2.190 -2.558 -2.878
C 0.411 -1.432 -4.239
C -0.418 -0.531 0.482
C 0.248 1.119 2.038

### C(=N/[C@@H]1C[C@@]23CCCO[C@H]2CC[C@H]3CN1)/C1CCCC1, C17H28N2O

Vibrational wavenumbers, cm⁻¹: 5, 32, 45, 63, 83, 127, 135, 156, 177, 219, 233, 243, 274, 311, 345, 353, 371, 397, 429, 443, 460, 480, 503, 562, 570, 585, 611, 621, 627, 667, 698, 727, 778, 814, 830, 854, 855, 868, 882, 889, 900, 901, 913, 922, 940, 956, 965, 974, 980, 989, 1005, 1012, 1031, 1048, 1057, 1077, 1093, 1100, 1102, 1108, 1114, 1135, 1146, 1161, 1179, 1200, 1209, 1214, 1221, 1227, 1232, 1246, 1260, 1266, 1284, 1288, 1294, 1299, 1310, 1313, 1316, 1326, 1326, 1339, 1343, 1350, 1354, 1368, 1372, 1375, 1381, 1385, 1399, 1407, 1418, 1426, 1431, 1476, 1492, 1494, 1495, 1497, 1498, 1498, 1501, 1508, 1510, 1523, 1524, 1703, 2922, 2978, 2995, 3012, 3022, 3023, 3024, 3041, 3043, 3044, 3046, 3062, 3063, 3067, 3068, 3074, 3076, 3085, 3092, 3100, 3101, 3104, 3105, 3106, 3114, 3118, 3124, 3534
Zero-point energy: 274.7 kcal/mol
Entropy at 298.15 K (vibrations below 60 cm^-1 counted as 60): 560.5 J/(mol K)
Rotational constants (GHz): 0.565, 0.229, 0.188

48
C17H28N2O
H -0.262 -3.203 -1.252
C -0.711 -2.527 0.764
H 1.982 0.017 -0.991
H -3.096 -3.728 1.374
C 1.494 0.884 -1.434
H 1.224 4.639 1.090
C 2.156 1.735 1.729
C 0.043 2.839 -1.152
C 0.721 -2.082 0.817
C -2.126 -4.087 -0.533
H 2.275 1.514 -1.873
N 1.227 -0.963 1.144
H 1.438 0.570 3.235
H 2.893 1.021 1.342
H -0.154 -4.529 1.341
C -2.274 -4.326 0.976
C 1.601 2.548 0.573
H 0.329 2.293 -3.643
H -1.110 1.261 -3.718
H -3.082 -3.879 -1.008
C 0.518 0.451 -2.536
H -0.786 0.180 -0.235
C -0.264 0.882 0.414
C 0.351 0.125 1.592
H -0.983 -3.653 2.631
H -1.716 -4.976 -1.012
H 2.446 2.953 0.008
H 0.227 3.488 1.967
H 1.066 0.012 -3.372
H -1.580 -2.051 -1.186
C 0.663 3.710 0.995
C -0.957 -3.817 1.554
H -1.411 3.511 0.284
H 0.822 3.341 -1.751
H -0.151 -0.324 -2.159
C -0.436 3.815 -0.094
H 1.429 -2.855 0.504
H -1.025 1.538 0.836
H -0.462 -0.277 2.203
H -2.475 -5.367 1.221
C -0.314 1.616 -3.066
C -1.138 -2.904 -0.674
O -0.949 2.364 -2.033
H -0.543 4.821 -0.495
N 1.068 1.064 2.434
H -1.378 -1.753 1.142
H 2.663 2.392 2.438
C 0.747 1.715 -0.391

### C(=N/[C@@H]1C[C@@H]2CCC[C@@H]2O1)/C1CCC1, C12H19NO

Vibrational wavenumbers, cm⁻¹: 26, 52, 69, 99, 104, 156, 177, 243, 260, 345, 393, 403, 428, 538, 568, 576, 595, 619, 688, 770, 782, 812, 826, 841, 871, 896, 914, 918, 922, 941, 949, 966, 984, 986, 1003, 1028, 1050, 1056, 1067, 1080, 1106, 1118, 1146, 1176, 1194, 1202, 1208, 1225, 1243, 1246, 1248, 1258, 1270, 1271, 1280, 1304, 1316, 1321, 1335, 1348, 1352, 1355, 1364, 1388, 1398, 1425, 1479, 1483, 1491, 1492, 1498, 1510, 1516, 1701, 2942, 3021, 3040, 3047, 3054, 3054, 3060, 3061, 3068, 3071, 3082, 3095, 3096, 3109, 3116, 3117, 3123, 3128, 3141
Zero-point energy: 185.4 kcal/mol
Entropy at 298.15 K (vibrations below 60 cm^-1 counted as 60): 469.6 J/(mol K)
Rotational constants (GHz): 1.560, 0.379, 0.334

33
C12H19NO
H 2.300 -2.472 -0.371
C 1.279 -1.627 1.371
H 1.360 -3.338 2.856
C -0.621 -0.943 -0.710
C -2.058 1.937 -2.405
H -2.079 1.004 0.719
H -1.985 1.652 -3.455
H 1.666 -1.107 3.956
H -3.216 0.453 -1.290
H -0.081 2.771 0.195
H -0.766 3.707 -2.238
C -0.987 2.565 -0.371
C -0.825 2.679 -1.886
C 2.402 -1.346 3.191
O -0.310 0.280 -0.053
H -2.935 2.577 -2.295
H 2.833 -3.064 1.905
H 1.730 0.487 2.012
H 0.247 -1.435 1.658
H 3.393 -1.352 3.639
C 1.391 -1.942 -0.082
C -1.379 -0.504 -1.950
C 1.973 -2.582 2.371
C -1.451 1.130 -0.168
C -2.176 0.716 -1.480
H -2.000 -1.297 -2.362
C 2.186 -0.494 1.922
N 0.588 -1.669 -1.033
H 3.103 -0.414 1.338
H -0.638 -0.224 -2.700
H 0.086 2.163 -2.195
H -1.259 -1.560 -0.058
H -1.769 3.248 -0.030

### C(=N/[C@@H]1C[C@H]2CCC[C@H]2O1)/C1CCC1, C12H19NO

Vibrational wavenumbers, cm⁻¹: 21, 40, 72, 77, 125, 144, 213, 230, 300, 323, 385, 386, 452, 543, 571, 588, 635, 673, 751, 774, 788, 816, 825, 862, 870, 888, 897, 917, 925, 937, 948, 950, 968, 972, 979, 1022, 1032, 1052, 1058, 1070, 1081, 1120, 1150, 1163, 1172, 1182, 1202, 1221, 1236, 1248, 1256, 1265, 1277, 1281, 1288, 1302, 1316, 1320, 1335, 1341, 1346, 1349, 1366, 1377, 1395, 1415, 1480, 1483, 1486, 1490, 1496, 1510, 1515, 1698, 3040, 3042, 3050, 3050, 3062, 3065, 3067, 3071, 3075, 3075, 3086, 3091, 3097, 3108, 3116, 3117, 3118, 3125, 3138
Zero-point energy: 185.6 kcal/mol
Entropy at 298.15 K (vibrations below 60 cm^-1 counted as 60): 468.0 J/(mol K)
Rotational constants (GHz): 2.210, 0.309, 0.299

33
C12H19NO
C -1.195 -0.633 -0.134
C -0.727 -1.002 -3.554
H -0.225 0.907 2.258
H -0.345 -0.163 -4.132
H -2.877 -1.093 -4.023
H 0.731 1.480 4.448
H 2.581 3.056 3.877
C -0.027 -1.107 -2.206
H -2.420 0.112 -2.820
C 0.859 0.989 2.318
H -1.277 -1.047 0.869
H -3.247 -1.786 -1.460
C -2.341 -1.910 -2.053
H 1.895 2.559 1.045
H -2.064 -0.002 -0.326
C -2.207 -0.894 -3.188
C 0.067 0.202 -0.329
H -0.706 -2.641 -0.789
H 0.715 3.179 2.218
C 1.515 -0.081 1.487
N 1.197 -0.451 0.313
C 1.460 1.094 3.739
H -2.357 -2.919 -2.472
H 0.900 -1.679 -2.240
C 2.403 2.203 3.227
C -1.065 -1.710 -1.221
H -0.554 -1.919 -4.122
H 2.369 -0.589 1.939
H 3.362 1.796 2.908
H -0.039 1.244 -0.027
H 1.912 0.191 4.149
C 1.453 2.402 2.026
O 0.255 0.211 -1.723

### C(=N\[C@@H]1C[C@@H]2CCC[C@H]2O1)/C1CCC1, C12H19NO

Vibrational wavenumbers, cm⁻¹: 28, 34, 76, 100, 117, 146, 182, 198, 250, 314, 346, 395, 432, 504, 551, 587, 620, 627, 679, 718, 764, 777, 805, 846, 857, 891, 904, 923, 940, 956, 964, 965, 979, 988, 1004, 1014, 1022, 1078, 1091, 1127, 1134, 1147, 1152, 1167, 1175, 1190, 1207, 1237, 1241, 1255, 1259, 1259, 1268, 1273, 1281, 1283, 1310, 1314, 1328, 1333, 1364, 1370, 1387, 1395, 1408, 1425, 1485, 1492, 1493, 1501, 1507, 1519, 1522, 1718, 2938, 3015, 3046, 3052, 3060, 3061, 3063, 3064, 3067, 3072, 3073, 3079, 3103, 3116, 3117, 3128, 3128, 3130, 3141
Zero-point energy: 185.3 kcal/mol
Entropy at 298.15 K (vibrations below 60 cm^-1 counted as 60): 473.1 J/(mol K)
Rotational constants (GHz): 1.586, 0.311, 0.303

33
C12H19NO
N -0.317 1.636 -0.193
C 0.097 0.507 1.944
H -2.706 -2.333 1.929
C -1.070 -1.280 1.047
H 1.050 0.386 1.429
C 1.307 0.897 -3.205
C -1.778 -2.564 1.406
C 0.196 1.763 -2.545
H -0.544 2.038 -3.301
H 1.790 0.267 -2.459
O -1.783 -0.153 0.579
H -0.202 -4.024 1.877
H -1.646 1.725 1.358
H -1.232 -3.641 3.237
H -0.248 -1.511 0.351
H 0.227 1.230 2.746
C -0.972 0.990 0.919
H 0.918 3.903 -2.520
C -0.734 -3.212 2.370
H -1.150 0.322 -1.540
H -2.011 -3.201 0.556
H 1.204 -2.178 2.257
H 1.903 2.612 -4.426
H 1.688 2.801 -1.365
C -0.497 1.181 -1.364
C 0.262 -2.083 2.798
H 0.486 -2.116 3.862
H 3.179 2.163 -3.280
C -0.476 -0.832 2.358
H 1.038 0.294 -4.068
H -1.322 -0.665 3.034
C 1.239 2.878 -2.353
C 2.104 2.199 -3.438